## Computed geometry and vibrations (isolated molecules, Å, at the energy minimum)

### CSc1cccc(NCCN)c1, C9H14N2S

Vibrational wavenumbers, cm⁻¹: 32, 55, 61, 109, 165, 182, 218, 235, 255, 266, 269, 300, 423, 445, 450, 477, 579, 612, 666, 697, 721, 756, 770, 824, 858, 863, 890, 934, 966, 975, 976, 989, 1008, 1022, 1107, 1112, 1131, 1170, 1194, 1198, 1266, 1300, 1333, 1345, 1347, 1361, 1388, 1424, 1444, 1477, 1496, 1511, 1520, 1525, 1533, 1623, 1648, 1660, 2954, 3012, 3046, 3064, 3091, 3136, 3147, 3162, 3181, 3212, 3223, 3508, 3565, 3598
Zero-point energy: 138.8 kcal/mol
Entropy at 298.15 K (vibrations below 60 cm^-1 counted as 60): 470.2 J/(mol K)
Rotational constants (GHz): 1.966, 0.340, 0.296

26
CSc1cccc(NCCN)c1
C -1.17 1.61 0.96
C 1.06 -0.07 1.07
C 1.35 -2.09 -0.97
C 0.05 -0.33 0.14
H 2.10 -3.64 -2.23
C 1.16 -3.11 -2.07
H -1.84 0.33 -0.63
H 0.35 -3.13 -3.96
C -2.40 3.84 2.06
H -1.52 4.45 1.87
H 1.72 1.19 2.66
H 1.37 -1.89 -3.70
H 1.69 -2.60 -0.07
H 2.14 -1.38 -1.26
H -2.34 3.40 3.05
C -1.05 0.53 0.09
H 1.93 -0.71 1.13
C 0.94 1.00 1.94
N 0.10 -1.42 -0.72
C -0.16 1.85 1.90
N 0.64 -2.45 -3.27
H -3.28 4.47 2.00
H -0.22 2.68 2.58
H 0.41 -3.84 -1.75
H -0.42 -1.29 -1.58
S -2.62 2.59 0.79

### CSc1cccc(NCCc2ccccc2)c1, C15H17NS

Vibrational wavenumbers, cm⁻¹: 23, 30, 40, 47, 84, 92, 171, 184, 196, 243, 253, 279, 343, 356, 402, 414, 427, 440, 475, 497, 517, 576, 603, 627, 629, 689, 699, 715, 750, 765, 776, 780, 855, 860, 863, 866, 914, 933, 965, 976, 977, 988, 991, 1006, 1008, 1019, 1046, 1051, 1104, 1107, 1114, 1148, 1172, 1189, 1200, 1205, 1235, 1259, 1295, 1315, 1333, 1354, 1362, 1363, 1370, 1392, 1452, 1476, 1487, 1490, 1495, 1505, 1508, 1533, 1547, 1626, 1631, 1648, 1654, 3044, 3046, 3054, 3092, 3104, 3137, 3147, 3166, 3167, 3170, 3184, 3188, 3191, 3193, 3206, 3223, 3593
Zero-point energy: 178.6 kcal/mol
Entropy at 298.15 K (vibrations below 60 cm^-1 counted as 60): 532.3 J/(mol K)
Rotational constants (GHz): 0.925, 0.196, 0.185

34
CSc1cccc(NCCc2ccccc2)c1
H 2.13 2.22 3.18
H -2.72 -1.57 -0.62
N -0.79 1.21 -1.10
C 0.18 1.66 2.45
S -0.67 1.54 3.99
H -0.21 1.01 -1.91
C -0.59 1.37 1.32
C 1.52 2.00 2.32
H -1.33 -1.10 0.35
C -0.04 1.43 0.04
H -2.44 -2.49 -2.87
C -1.99 0.40 -1.05
H 0.96 -1.22 -0.59
C 0.86 -3.00 -3.48
C 1.38 -2.34 -2.38
H 1.77 1.83 -1.07
C 1.32 1.78 -0.08
H 1.00 2.94 5.03
H -0.94 -3.57 -4.50
C -1.76 -1.07 -0.65
C 0.62 1.93 5.18
H -1.63 1.10 1.45
H 0.14 1.86 6.16
H 1.51 -3.48 -4.19
H -2.70 0.86 -0.36
H -2.44 0.43 -2.04
H 3.12 2.32 0.93
C 2.07 2.06 1.04
C -1.37 -2.44 -2.73
C -0.52 -3.05 -3.65
C 0.54 -1.73 -1.45
H 1.43 1.21 5.13
H 2.45 -2.30 -2.23
C -0.85 -1.77 -1.62

### CSc1cccc(NCN)c1, C8H12N2S

Vibrational wavenumbers, cm⁻¹: 41, 61, 87, 161, 181, 216, 232, 254, 282, 370, 404, 427, 442, 497, 531, 594, 616, 689, 700, 750, 776, 838, 859, 866, 877, 958, 976, 977, 989, 1008, 1076, 1106, 1111, 1135, 1190, 1227, 1284, 1315, 1353, 1363, 1399, 1403, 1451, 1476, 1494, 1504, 1509, 1542, 1626, 1648, 1672, 3046, 3079, 3127, 3136, 3148, 3172, 3181, 3193, 3222, 3506, 3592, 3596
Zero-point energy: 120.9 kcal/mol
Entropy at 298.15 K (vibrations below 60 cm^-1 counted as 60): 441.5 J/(mol K)
Rotational constants (GHz): 1.623, 0.575, 0.448

23
CSc1cccc(NCN)c1
H -0.76 -2.94 0.35
C -2.99 -2.32 1.37
H 0.73 3.04 -2.30
H -3.07 -2.71 0.36
S -2.38 -0.64 1.38
C -0.80 -0.80 0.62
C 1.72 -0.82 -0.56
C -0.24 -2.00 0.21
N 1.91 1.57 -0.31
H -0.46 2.42 -1.37
H 1.46 -2.93 -0.69
H -3.98 -2.27 1.81
H 2.03 3.61 -0.41
H 2.70 -0.83 -1.02
H -0.55 1.33 0.76
C -0.10 0.40 0.43
N 0.29 3.11 -1.39
H 0.75 3.02 0.62
H -2.37 -2.97 1.98
C 1.17 0.40 -0.15
C 1.25 2.86 -0.34
C 1.02 -2.00 -0.38
H 2.66 1.48 -0.97

### CSc1cccc(NCOC(C)=O)c1, C10H13NO2S

Vibrational wavenumbers, cm⁻¹: 29, 32, 44, 52, 88, 125, 140, 174, 205, 233, 256, 287, 355, 374, 427, 441, 446, 507, 553, 591, 612, 626, 691, 695, 715, 750, 779, 849, 857, 872, 893, 965, 976, 978, 988, 1010, 1036, 1074, 1100, 1109, 1127, 1186, 1192, 1263, 1297, 1314, 1337, 1356, 1364, 1405, 1435, 1458, 1476, 1480, 1487, 1496, 1506, 1511, 1550, 1628, 1652, 1788, 3046, 3067, 3108, 3137, 3142, 3148, 3169, 3178, 3182, 3194, 3196, 3224, 3614
Zero-point energy: 136.7 kcal/mol
Entropy at 298.15 K (vibrations below 60 cm^-1 counted as 60): 509.6 J/(mol K)
Rotational constants (GHz): 1.039, 0.320, 0.277

27
CSc1cccc(NCOC(C)=O)c1
C 0.70 0.01 0.64
C 1.55 -0.46 -1.56
H -0.97 -3.56 0.39
C -0.69 -2.52 0.56
H 2.60 2.59 -0.52
C -3.93 -1.02 -0.36
H -4.46 -1.20 0.57
H -0.03 -2.46 -1.36
H 0.09 -0.25 1.50
H -0.27 -2.39 1.54
C 2.02 3.74 1.65
N 0.22 -2.12 -0.45
H 1.64 -1.13 -2.40
C 0.80 -0.86 -0.44
H 3.08 3.54 1.50
C 2.09 1.64 -0.48
O -2.50 -2.68 -1.35
C -2.73 -1.91 -0.45
S 1.13 2.24 2.06
O -1.92 -1.74 0.61
H 1.90 4.40 2.51
H -3.61 0.02 -0.35
C 1.35 1.25 0.63
H 2.75 1.06 -2.44
H 1.60 4.22 0.77
H -4.58 -1.20 -1.21
C 2.18 0.77 -1.57